## Bond dissociation enthalpies of NC(CF)CBr (calculated, isolated molecules, 298.15 K, ±0.018 eV)

bond,radicals formed,bond dissociation enthalpy (eV)
C-N,[NH2] + FC[CH]CBr,3.685
C-C,N[CH]CBr + [CH2]F,3.440
C-F,[CH2]C(N)CBr + [F],4.905
C-C,N[CH]CF + [CH2]Br,3.554
C-Br,[CH2]C(N)CF + [Br],3.085
N-H,[NH]C(CF)CBr + [H],4.410
C-H,N[C](CF)CBr + [H],3.744
C-H,NC([CH]F)CBr + [H],4.363
C-H,NC([CH]Br)CF + [H],4.309